## Geometry (calculated, isolated molecules, Å, at the energy minimum)

24
C7H12N2O3
O -1.12 1.42 -2.69
H 0.87 -3.83 0.98
N -1.01 1.06 -0.48
H -0.46 -3.71 2.15
H 2.15 -1.27 1.83
C 2.14 0.97 0.01
H 0.58 0.65 1.55
C 1.02 0.14 0.69
H -2.87 3.25 -1.82
N 1.35 1.18 -1.09
C 0.48 -3.27 1.83
H 0.10 -0.54 -1.22
O 3.26 1.28 0.30
O 0.22 -1.93 1.48
H 1.53 1.58 -1.99
C 1.39 -1.27 1.04
C 0.24 0.36 -0.62
H -3.21 2.34 -0.33
C -2.93 2.26 -1.38
H 1.20 -3.33 2.65
H -1.40 1.21 0.43
H -3.71 1.70 -1.90
H 1.81 -1.78 0.16
C -1.62 1.55 -1.59

Structure: COC[C@H]1C(=O)N[C@@H]1NC(C)=O

40
C16H19ClF3N
F 4.16 3.16 1.89
H -4.71 -2.69 -2.87
C 0.03 -0.27 0.72
C -3.99 -1.90 -2.73
H 0.60 2.34 1.62
C 3.07 1.16 1.28
H 1.86 -1.28 1.30
C 2.21 1.21 2.55
N -2.26 -2.90 -0.99
H -0.24 0.47 -0.04
C -3.22 0.38 -3.18
H 1.47 -1.38 -0.40
H 0.39 2.03 3.32
H -4.98 -0.49 -4.01
C -2.88 -2.01 -1.92
C -2.08 0.24 -2.36
H -0.22 -2.26 -1.31
H 2.27 0.24 3.04
C 1.47 -0.71 0.45
H 2.68 1.91 3.23
Cl 3.73 -0.26 -0.95
C -1.94 -0.99 -1.76
F 4.34 2.56 -0.16
H -0.01 -0.38 2.86
C -4.13 -0.66 -3.36
H -2.00 -3.81 -1.35
C 3.51 2.56 0.89
H -1.38 1.05 -2.25
C -0.17 0.38 2.09
H 3.99 0.63 1.53
H -1.90 -1.19 0.99
C -0.93 -1.45 0.58
C -1.14 -1.90 -0.85
C 2.43 0.43 0.09
H -3.38 1.32 -3.70
H -1.21 0.69 2.17
F 2.47 3.34 0.56
H -0.56 -2.30 1.18
C 0.73 1.58 2.39
H 1.91 1.14 -0.55

Structure: FC(F)(F)[C@H]1CCC[C@H](C[C@H]2Nc3ccccc32)C[C@@H]1Cl

21
C6H12N2S
C -0.61 -0.12 1.21
H 1.26 1.41 2.20
C 1.10 2.50 0.35
N -1.27 -1.15 0.64
H 0.05 2.76 0.50
N 0.64 0.10 0.74
C -0.53 -1.73 -1.66
H 0.29 -2.46 0.17
H 1.27 2.34 -0.71
C -0.93 -0.56 -2.16
H 1.71 3.34 0.68
H -0.04 -2.46 -2.31
H 0.87 -0.31 -0.15
C -0.68 -2.15 -0.22
H 2.48 0.97 1.01
S -1.34 0.79 2.42
C 1.44 1.25 1.14
H -2.17 -1.32 1.04
H -1.32 -3.04 -0.18
H -1.42 0.17 -1.53
H -0.79 -0.32 -3.20

Structure: C=CCNC(=S)NCC

26
C11H13NO
H 2.57 -2.68 3.97
H 0.56 1.42 -1.60
H 0.15 -2.19 3.90
C 2.60 -0.07 1.81
H -3.93 0.61 -3.19
H -2.33 0.25 -1.53
H 3.29 0.52 1.22
C -1.29 0.75 -3.32
C 0.84 -1.59 3.32
H -0.38 1.14 -3.76
N -0.44 0.94 0.15
H 4.14 -1.32 2.63
H -4.00 -0.32 -4.70
H 0.41 2.17 1.58
C -1.43 0.64 -1.99
H 1.53 1.73 0.28
C 2.20 -1.87 3.36
O -2.18 0.42 -4.27
C 3.08 -1.11 2.61
C -0.35 1.04 -1.11
H -0.70 -0.35 2.48
C 0.36 -0.56 2.53
C 1.24 0.22 1.77
C -3.41 -0.11 -3.81
C 0.72 1.35 0.92
H -3.24 -1.03 -3.25

Structure: CO/C=C/C=N/Cc1ccccc1

26
C11H13NO
H 4.38 -2.10 -0.63
H 4.01 0.46 2.78
H -4.26 0.78 -3.68
C 3.56 -0.16 2.02
H -0.20 -1.89 0.12
C 3.77 -1.60 0.11
C 2.38 -1.75 0.08
H 1.93 -2.37 -0.69
H 5.43 -0.69 1.11
H -0.21 -1.89 1.89
C 0.09 -1.31 1.00
H -5.13 1.68 -2.42
C 4.36 -0.81 1.08
H -2.00 2.17 0.90
C 1.58 -1.12 1.02
H 1.56 0.19 2.71
H -3.53 2.75 -0.89
C -1.41 0.23 0.12
O -3.23 1.00 -1.96
C -4.16 1.52 -2.89
C -2.99 1.81 -0.90
N -0.60 -0.03 1.07
H -3.80 2.46 -3.31
H -1.57 -0.47 -0.71
C -2.14 1.48 0.08
C 2.18 -0.32 1.99

Structure: CO/C=C\C=N\Cc1ccccc1

12
C3H3FN2O3
O -1.07 -1.91 0.82
H -1.64 -0.21 -1.39
C 0.32 -0.44 -0.37
O -1.26 2.43 -0.29
H 1.07 -0.76 -1.08
N 0.08 -1.62 0.54
C -0.67 1.40 -0.27
N -0.87 0.17 -0.87
H 0.57 0.76 1.49
C 0.62 0.86 0.41
O 1.09 -2.17 0.95
F 1.77 1.49 0.06

Structure: O=C1N[C@H]([N+](=O)[O-])[C@H]1F